# Conformers, computed (gas phase, atoms numbered as in the SMILES, hydrogens last, ±0.4 kJ/mol)

## CC[C@H]1C=C[C@@H](Cc2ccccc2)C=C1

conformer,shape,energy above the lowest (kJ/mol)
1,C1-C2-C3-C4 -63°; C5-C6-C7-C8 63°; C6-C7-C8-C9 -90°,0.00
2,C1-C2-C3-C4 -62°; C5-C6-C7-C8 -63°; C6-C7-C8-C9 -76°,2.10
3,C1-C2-C3-C4 63°; C5-C6-C7-C8 -62°; C6-C7-C8-C9 101°,4.56
4,C1-C2-C3-C4 62°; C5-C6-C7-C8 -172°; C6-C7-C8-C9 76°,4.64

## CC[C@H]1C=C[C@H](Cc2ccccc2)C=C1

conformer,shape,energy above the lowest (kJ/mol)
1,C1-C2-C3-C4 -62°; C5-C6-C7-C8 63°; C6-C7-C8-C9 75°,0.00
2,C1-C2-C3-C4 -63°; C5-C6-C7-C8 -62°; C6-C7-C8-C9 89°,1.16
3,C1-C2-C3-C4 64°; C5-C6-C7-C8 63°; C6-C7-C8-C9 75°,1.85
4,C1-C2-C3-C4 63°; C5-C6-C7-C8 174°; C6-C7-C8-C9 105°,1.87
5,C1-C2-C3-C4 171°; C5-C6-C7-C8 -64°; C6-C7-C8-C9 -90°,3.30

## CC[C@H]1C=C[C@H](Cl)C=C1

conformer,shape,energy above the lowest (kJ/mol)
1,C1-C2-C3-C4 -63°,0.00
2,C1-C2-C3-C4 171°,1.77